Computed bond lengths and angles (isolated molecules, atoms numbered as in the SMILES, hydrogens last)

C=C/C=C(\C(=O)C1CC1)c1ccncc1

| bond | length (Å) |
| --- | --- |
| C1=C2 | 1.340 |
| C2-C3 | 1.449 |
| C3=C4 | 1.351 |
| C4-C5 | 1.498 |
| C5=O6 | 1.218 |
| C5-C7 | 1.485 |
| C7-C8 | 1.517 |
| C8-C9 | 1.485 |
| C4-C10 | 1.477 |
| C10:C11 | 1.396 |
| C11:C12 | 1.388 |
| C12:N13 | 1.336 |
| N13:C14 | 1.336 |
| C14:C15 | 1.388 |
| C9-C7 | 1.513 |
| C15:C10 | 1.395 |
| C1-H16 | 1.080 |
| C1-H17 | 1.082 |
| C2-H18 | 1.080 |
| C3-H19 | 1.086 |
| C7-H20 | 1.079 |
| C8-H21 | 1.080 |
| C8-H22 | 1.079 |
| C9-H23 | 1.078 |
| C9-H24 | 1.079 |
| C11-H25 | 1.082 |
| C12-H26 | 1.082 |
| C14-H27 | 1.082 |
| C15-H28 | 1.081 |

| angle | value (degrees) |
| --- | --- |
| C1-C2-C3 | 121.2 |
| C2-C3-C4 | 127.3 |
| C3-C4-C5 | 121.4 |
| C3-C4-C10 | 120.7 |
| C5-C4-C10 | 117.8 |
| C4-C5-O6 | 121.8 |
| C4-C5-C7 | 117.0 |
| O6-C5-C7 | 121.1 |
| C5-C7-C8 | 116.5 |
| C5-C7-C9 | 116.4 |
| C8-C7-C9 | 58.7 |
| C7-C8-C9 | 60.5 |
| C8-C9-C7 | 60.8 |
| C4-C10-C11 | 120.9 |

C[P@](CC(F)(F)F)[C@H]1CCCCN1

| bond | length (Å) |
| --- | --- |
| C1-P2 | 1.834 |
| P2-C3 | 1.853 |
| C3-C4 | 1.500 |
| C4-F5 | 1.341 |
| C4-F6 | 1.336 |
| C4-F7 | 1.344 |
| P2-C8 | 1.856 |
| C8-C9 | 1.524 |
| C9-C10 | 1.527 |
| C10-C11 | 1.524 |
| C11-C12 | 1.519 |
| C12-N13 | 1.461 |
| N13-C8 | 1.461 |
| C1-H14 | 1.090 |
| C1-H15 | 1.088 |
| C1-H16 | 1.089 |
| C3-H17 | 1.090 |
| C3-H18 | 1.090 |
| C8-H19 | 1.106 |
| C9-H20 | 1.092 |
| C9-H21 | 1.091 |
| C10-H22 | 1.094 |
| C10-H23 | 1.091 |
| C11-H24 | 1.091 |
| C11-H25 | 1.092 |
| C12-H26 | 1.101 |
| C12-H27 | 1.090 |
| N13-H28 | 1.013 |

| angle | value (degrees) |
| --- | --- |
| C1-P2-C3 | 100.7 |
| C1-P2-C8 | 101.1 |
| C3-P2-C8 | 98.8 |
| P2-C3-C4 | 113.0 |
| C3-C4-F5 | 111.5 |
| C3-C4-F6 | 112.5 |
| C3-C4-F7 | 111.8 |
| F5-C4-F6 | 107.0 |
| F5-C4-F7 | 106.6 |
| F6-C4-F7 | 107.1 |
| P2-C8-C9 | 117.7 |
| P2-C8-N13 | 106.8 |
| C9-C8-N13 | 109.0 |
| C8-C9-C10 | 110.3 |

C[P@](CC(F)(F)F)[C@@H]1CCCCN1

| bond | length (Å) |
| --- | --- |
| C1-P2 | 1.839 |
| P2-C3 | 1.856 |
| C3-C4 | 1.501 |
| C4-F5 | 1.341 |
| C4-F6 | 1.337 |
| C4-F7 | 1.344 |
| P2-C8 | 1.854 |
| C8-C9 | 1.527 |
| C9-C10 | 1.526 |
| C10-C11 | 1.524 |
| C11-C12 | 1.518 |
| C12-N13 | 1.464 |
| N13-C8 | 1.459 |
| C1-H14 | 1.090 |
| C1-H15 | 1.091 |
| C1-H16 | 1.088 |
| C3-H17 | 1.089 |
| C3-H18 | 1.089 |
| C8-H19 | 1.106 |
| C9-H20 | 1.091 |
| C9-H21 | 1.093 |
| C10-H22 | 1.091 |
| C10-H23 | 1.094 |
| C11-H24 | 1.091 |
| C11-H25 | 1.092 |
| C12-H26 | 1.090 |
| C12-H27 | 1.101 |
| N13-H28 | 1.011 |

| angle | value (degrees) |
| --- | --- |
| C1-P2-C3 | 100.3 |
| C1-P2-C8 | 100.0 |
| C3-P2-C8 | 98.7 |
| P2-C3-C4 | 113.6 |
| C3-C4-F5 | 111.3 |
| C3-C4-F6 | 112.5 |
| C3-C4-F7 | 112.1 |
| F5-C4-F6 | 106.9 |
| F5-C4-F7 | 106.6 |
| F6-C4-F7 | 107.0 |
| P2-C8-C9 | 110.8 |
| P2-C8-N13 | 114.2 |
| C9-C8-N13 | 109.3 |
| C8-C9-C10 | 110.8 |

OOc1cccc(CC2CC2)c1

| bond | length (Å) |
| --- | --- |
| O1-O2 | 1.441 |
| O2-C3 | 1.378 |
| C3:C4 | 1.385 |
| C4:C5 | 1.394 |
| C5:C6 | 1.387 |
| C6:C7 | 1.397 |
| C7-C8 | 1.505 |
| C8-C9 | 1.510 |
| C9-C10 | 1.500 |
| C10-C11 | 1.507 |
| C7:C12 | 1.389 |
| C12:C3 | 1.392 |
| C11-C9 | 1.500 |
| O1-H13 | 0.964 |
| C4-H14 | 1.076 |
| C5-H15 | 1.081 |
| C6-H16 | 1.082 |
| C8-H17 | 1.092 |
| C8-H18 | 1.092 |
| C9-H19 | 1.082 |
| C10-H20 | 1.079 |
| C10-H21 | 1.080 |
| C11-H22 | 1.079 |
| C11-H23 | 1.080 |
| C12-H24 | 1.082 |

| angle | value (degrees) |
| --- | --- |
| O1-O2-C3 | 110.5 |
| O2-C3-C4 | 124.6 |
| O2-C3-C12 | 113.8 |
| C4-C3-C12 | 121.6 |
| C3-C4-C5 | 118.0 |
| C4-C5-C6 | 121.1 |
| C5-C6-C7 | 120.3 |
| C6-C7-C8 | 120.6 |
| C6-C7-C12 | 119.0 |
| C8-C7-C12 | 120.4 |
| C7-C8-C9 | 112.1 |
| C8-C9-C10 | 119.4 |
| C8-C9-C11 | 119.3 |
| C10-C9-C11 | 60.3 |

C#CCC=C=O

| bond | length (Å) |
| --- | --- |
| C1#C2 | 1.205 |
| C2-C3 | 1.464 |
| C3-C4 | 1.511 |
| C4=C5 | 1.313 |
| C5=O6 | 1.163 |
| C1-H7 | 1.061 |
| C3-H8 | 1.090 |
| C3-H9 | 1.091 |
| C4-H10 | 1.079 |

| angle | value (degrees) |
| --- | --- |
| C1-C2-C3 | 179.2 |
| C2-C3-C4 | 112.4 |
| C3-C4-C5 | 121.8 |
| C4-C5-O6 | 179.4 |

CC(=O)NCNC(=O)c1cccc(C2CC2)c1

| bond | length (Å) |
| --- | --- |
| C1-C2 | 1.506 |
| C2=O3 | 1.220 |
| C2-N4 | 1.362 |
| N4-C5 | 1.444 |
| C5-N6 | 1.444 |
| N6-C7 | 1.364 |
| C7=O8 | 1.223 |
| C7-C9 | 1.494 |
| C9:C10 | 1.395 |
| C10:C11 | 1.388 |
| C11:C12 | 1.390 |
| C12:C13 | 1.396 |
| C13-C14 | 1.482 |
| C14-C15 | 1.509 |
| C15-C16 | 1.496 |
| C13:C17 | 1.394 |
| C17:C9 | 1.392 |
| C16-C14 | 1.509 |
| C1-H18 | 1.087 |
| C1-H19 | 1.088 |
| C1-H20 | 1.087 |
| N4-H21 | 1.005 |
| C5-H22 | 1.085 |
| C5-H23 | 1.085 |
| N6-H24 | 1.006 |
| C10-H25 | 1.081 |
| C11-H26 | 1.081 |
| C12-H27 | 1.082 |
| C14-H28 | 1.081 |
| C15-H29 | 1.079 |
| C15-H30 | 1.080 |
| C16-H31 | 1.079 |
| C16-H32 | 1.080 |
| C17-H33 | 1.082 |

| angle | value (degrees) |
| --- | --- |
| C1-C2-O3 | 122.3 |
| C1-C2-N4 | 116.2 |
| O3-C2-N4 | 121.5 |
| C2-N4-C5 | 118.7 |
| N4-C5-N6 | 113.6 |
| C5-N6-C7 | 118.1 |
| N6-C7-O8 | 121.3 |
| N6-C7-C9 | 116.7 |
| O8-C7-C9 | 122.0 |
| C7-C9-C10 | 122.9 |
| C7-C9-C17 | 117.1 |
| C10-C9-C17 | 120.0 |
| C9-C10-C11 | 119.4 |
| C10-C11-C12 | 120.2 |